**Heats of reaction, computed (isolated molecules, 298.15 K, from a machine-learned potential, ±0.6 kcal/mol)**

reaction: reaction enthalpy (kcal/mol)
CCC(C)(C)C(C)=O + [H][H] (hydrogen) -> CCC(C)(C)C(C)O: -12.8
CCC(C)(C)C(C)=O + O (water) -> CCC(C)(C)C(C)(O)O: -3.4
CCC(C)(C)C(C)=O + C (methane) -> CC(C)=O (acetone) + CCC(C)C: 3.4
CCC(C)(C)C(C)=O + CN (methylamine) -> CCC(C)(C)C(C)=NC + O (water): 0.0
CCC(C)(C)C(F)(F)F + C (methane) -> CC(F)(F)F + CCC(C)C: 3.3
CCC(C)(C)C(F)(F)F + ClCl (chlorine) -> CC(Cl)C(C)(C)C(F)(F)F + Cl (hydrogen chloride): -28.4
CCC(C)(C)C(F)(F)F + ClCl (chlorine) -> CC(C)(CCCl)C(F)(F)F + Cl (hydrogen chloride): -27.5
CCC(C)(C)C(F)(F)F + C (methane) -> CCC(C)(C)C + FC(F)F (fluoroform): 9.4
CCC(C)(C)C(F)F + C (methane) -> CC (ethane) + CC(C)(C)C(F)F: 1.1
CCC(C)(C)C(F)F + ClCl (chlorine) -> CC(C)(CCCl)C(F)F + Cl (hydrogen chloride): -28.0
CCC(C)(C)C(F)F + C (methane) -> CC(F)F + CCC(C)C: 3.6
CCC(C)(C)C(F)F + ClCl (chlorine) -> CCC(C)(CCl)C(F)F + Cl (hydrogen chloride): -27.0